Bonds broken and formed, calculated (gas phase, 298.15 K, bond dissociation enthalpies in kcal/mol, ±0.5 kcal/mol)

CCc1nc(F)c[nH]1 + chlorine, ClCl → CC(Cl)c1nc(F)c[nH]1 + hydrogen chloride, Cl: ΔH -30.4 kcal/mol
  broken: C-H in CCc1nc(F)c[nH]1 85.9, Cl-Cl in chlorine, ClCl 57.8
  formed: C-Cl in CC(Cl)c1nc(F)c[nH]1 71.1, H-Cl in hydrogen chloride, Cl 103.0

CCc1nc(N)c[nH]1 + hydrogen peroxide, OO → water, O + Nc1c[nH]c(CCO)n1: ΔH -64.9 kcal/mol
  broken: H-C in CCc1nc(N)c[nH]1 101.3, O-O in hydrogen peroxide, OO 50.1
  formed: H-O in water, O 118.6, C-O in Nc1c[nH]c(CCO)n1 97.7

CCc1nc(NC(C)=O)c[nH]1 + hydrogen chloride, Cl → chloroethane, CCCl + CC(=O)Nc1c[nH]cn1: ΔH 10.0 kcal/mol
  broken: C-C in CCc1nc(NC(C)=O)c[nH]1 109.4, Cl-H in hydrogen chloride, Cl 103.0
  formed: C-Cl in chloroethane, CCCl 84.7, C-H in CC(=O)Nc1c[nH]cn1 117.7